Calculated interaction energies (gas phase, molecules kept rigid in the shapes that they have in contact, zero with the same shapes far apart, from a machine-learned potential, ±0.004 eV):

**CC(=N)OC[SiH3] and methanol, CO, N···H**

distance (Å): interaction energy (eV)
1.54: -0.144
1.74: -0.323
1.94: -0.362
2.14: -0.341
2.34: -0.297
2.64: -0.227
2.94: -0.167
3.44: -0.099
3.94: -0.059
4.94: -0.024
5.94: -0.011
7.94: -0.004

**O[C@@H](F)CCCl and pyrrole, c1cc[nH]c1, H···C**

1.93: -0.180
2.13: -0.327
2.33: -0.360
2.53: -0.341
2.73: -0.302
3.03: -0.238
3.33: -0.183
3.83: -0.118
4.33: -0.077
5.33: -0.036
6.33: -0.019
8.33: -0.007

**C=C(C)/C=C/C and methyl formate, COC=O, C···C**

2.85: -0.069
3.05: -0.146
3.25: -0.164
3.45: -0.154
3.65: -0.134
3.95: -0.102
4.25: -0.075
4.75: -0.043
5.25: -0.025
6.25: -0.010
7.25: -0.005
9.25: -0.001